## Conformers, computed (isolated molecules, atoms numbered as in the SMILES, hydrogens last, ±0.004 eV)

### CC(C)(c1nnno1)[C@H](C[C@@H](O)c1ccc(C=O)nn1)[N+](=O)[O-]

conformer	shape	ΔE (eV)
1	C1-C2-C4-N5 61°; C1-C2-C9-C10 -76°; C2-C9-C10-C11 66°; C9-C10-C11-O12 -77°; C10-C11-O12-H34 -18°; hydrogen bond O12-H···N5 1.94 Å	0.000
2	C1-C2-C4-N5 172°; C1-C2-C9-C10 177°; C2-C9-C10-C11 165°; C9-C10-C11-O12 74°; C10-C11-O12-H34 -78°; hydrogen bond O12-H···O22 2.12 Å	0.004
3	C1-C2-C4-N5 -128°; C1-C2-C9-C10 162°; C2-C9-C10-C11 61°; C9-C10-C11-O12 51°; C10-C11-O12-H34 -168°	0.012
4	C1-C2-C4-N5 -118°; C1-C2-C9-C10 -64°; C2-C9-C10-C11 163°; C9-C10-C11-O12 65°; C10-C11-O12-H34 -157°	0.048
5	C1-C2-C4-N5 77°; C1-C2-C9-C10 160°; C2-C9-C10-C11 78°; C9-C10-C11-O12 -65°; C10-C11-O12-H34 -155°	0.054

### C=C(C)C(=C)CO/C=C/C#CC

conformer	shape	ΔE (eV)
1	C1-C2-C4-C5 180°; C2-C4-C6-O7 -180°; C4-C6-O7-C8 -180°; C6-O7-C8-C9 0°	0.000
2	C1-C2-C4-C5 -180°; C2-C4-C6-O7 70°; C4-C6-O7-C8 -179°; C6-O7-C8-C9 0°	0.010
3	C1-C2-C4-C5 -178°; C2-C4-C6-O7 176°; C4-C6-O7-C8 -83°; C6-O7-C8-C9 7°	0.019
4	C1-C2-C4-C5 -180°; C2-C4-C6-O7 -63°; C4-C6-O7-C8 -65°; C6-O7-C8-C9 174°	0.050
5	C1-C2-C4-C5 -179°; C2-C4-C6-O7 -64°; C4-C6-O7-C8 -68°; C6-O7-C8-C9 172°	0.051

### C=C(C)C(=C)CO/C=C\C#CC

conformer	shape	ΔE (eV)
1	C1-C2-C4-C5 -175°; C2-C4-C6-O7 172°; C4-C6-O7-C8 -82°; C6-O7-C8-C9 3°	0.000
2	C1-C2-C4-C5 -180°; C2-C4-C6-O7 180°; C4-C6-O7-C8 -180°; C6-O7-C8-C9 0°	0.015
3	C1-C2-C4-C5 180°; C2-C4-C6-O7 62°; C4-C6-O7-C8 62°; C6-O7-C8-C9 176°	0.021
4	C1-C2-C4-C5 179°; C2-C4-C6-O7 -178°; C4-C6-O7-C8 -174°; C6-O7-C8-C9 -170°	0.040
5	C1-C2-C4-C5 -179°; C2-C4-C6-O7 -68°; C4-C6-O7-C8 174°; C6-O7-C8-C9 179°	0.065